Relaxed molecules, computed positions (Å). Atoms in the order of the SMILES, hydrogens last

15
C4H8O2S
C -2.20 -0.29 0.53
C -1.01 -0.88 0.61
C -0.07 -0.99 -0.54
S 1.48 -0.15 -0.25
C 1.02 1.55 -0.10
O 2.27 -0.29 -1.44
O 1.98 -0.59 1.01
H -2.55 0.14 -0.39
H -2.85 -0.23 1.39
H -0.67 -1.31 1.55
H -0.49 -0.58 -1.46
H 0.25 -2.02 -0.72
H 1.94 2.08 0.11
H 0.58 1.89 -1.03
H 0.32 1.66 0.73

SMILES: C=CCS(C)(=O)=O

---

27
C12H12N2O
C 1.27 3.30 -1.34
N 1.78 2.09 -0.70
C 1.06 1.49 0.16
C 1.59 0.28 0.88
C 0.71 -0.92 0.64
C 0.80 -1.62 -0.57
C -0.04 -2.68 -0.84
C -0.99 -3.07 0.11
C -1.88 -4.16 -0.17
N -2.59 -5.05 -0.39
C -1.09 -2.38 1.32
C -0.24 -1.32 1.58
C -0.35 1.90 0.58
C -1.46 1.65 -0.40
O -0.53 2.33 1.69
H 2.04 4.06 -1.26
H 0.34 3.69 -0.92
H 1.13 3.09 -2.40
H 2.61 0.10 0.52
H 1.62 0.50 1.95
H 1.53 -1.31 -1.31
H 0.03 -3.22 -1.77
H -1.83 -2.68 2.05
H -0.32 -0.78 2.51
H -1.62 0.57 -0.46
H -2.37 2.13 -0.05
H -1.20 2.00 -1.40

SMILES: C/N=C(/Cc1ccc(C#N)cc1)C(C)=O

---

22
C6H12O3S
O 2.23 0.47 -0.83
C 1.18 0.76 -1.36
C 1.17 1.31 -2.76
S 0.90 -0.05 -3.93
C -0.16 0.56 -0.69
C -0.09 -0.30 0.56
O 0.77 0.30 1.53
C -1.45 -0.48 1.20
C -1.41 -1.31 2.47
O -0.87 -0.61 3.57
H 0.34 2.00 -2.92
H 2.11 1.81 -2.97
H 2.01 -0.72 -3.61
H -0.85 0.14 -1.42
H -0.54 1.56 -0.43
H 0.31 -1.28 0.29
H 1.64 0.36 1.12
H -2.10 -0.97 0.47
H -1.88 0.50 1.43
H -2.42 -1.60 2.76
H -0.85 -2.24 2.28
H -0.05 -0.21 3.26

SMILES: O=C(CS)C[C@@H](O)CCO

---

21
C8H12O
C -2.28 0.28 -2.36
O -1.50 -0.86 -2.00
C -0.45 -0.54 -1.24
C 0.09 0.58 -0.74
C 1.23 -0.18 -0.09
C 1.34 -0.14 1.41
C 0.11 -0.02 2.26
C 1.07 1.13 2.16
C 0.58 -1.48 -0.68
H -3.09 -0.09 -2.98
H -2.67 0.76 -1.47
H -1.67 0.99 -2.93
H -0.16 1.63 -0.79
H 2.20 0.03 -0.54
H 2.13 -0.76 1.82
H -0.83 0.07 1.74
H 0.07 -0.57 3.19
H 0.76 1.99 1.57
H 1.68 1.37 3.01
H 1.18 -2.02 -1.42
H 0.21 -2.17 0.08

SMILES: COC1=C[C@@H](C2CC2)C1